## Enthalpies of homolysis of C#CCNCCc1ccccc1, calculated (gas phase, 298.15 K, from a machine-learned potential, ±2 kJ/mol)

bond	radicals formed	enthalpy of homolysis (kJ/mol)
C-N	C#C[CH2] + [NH]CCc1ccccc1	300
C-C	C#CCN[CH2] + benzyl radical, [CH2]c1ccccc1	302
C-H	C#C[CH]NCCc1ccccc1 + hydrogen atom, [H]	340
C-N	C#CC[NH] + [CH2]Cc1ccccc1	358
C-H	C#CCNC[CH]c1ccccc1 + hydrogen atom, [H]	380
C-H	C#CCN[CH]Cc1ccccc1 + hydrogen atom, [H]	388
N-H	C#CC[N]CCc1ccccc1 + hydrogen atom, [H]	406
C-C	C#CCNC[CH2] + phenyl radical, [c]1ccccc1	434
C-H	C#CCNCCc1c[c]ccc1 + hydrogen atom, [H]	471
C-H	C#CCNCCc1[c]cccc1 + hydrogen atom, [H]	471
C-H	C#CCNCCc1cc[c]cc1 + hydrogen atom, [H]	472
C-C	[C]#C + [CH2]NCCc1ccccc1	486
C-H	[C]#CCNCCc1ccccc1 + hydrogen atom, [H]	554